## Reaction enthalpies from bond strengths, computed (isolated molecules, 298.15 K, bond dissociation enthalpies in kJ/mol, from a machine-learned potential, ±2 kJ/mol)

NCCC(=O)C=CCO + hydrogen peroxide, OO -> O=C(C=CCO)CCO + hydroxylamine, NO; broken C-N in NCCC(=O)C=CCO 364, O-O in hydrogen peroxide, OO 210; formed C-O in O=C(C=CCO)CCO 404, N-O in hydroxylamine, NO 266; ΔH 574 - 670 = -96 kJ/mol